## Computed conformers (isolated molecules, atoms numbered as in the SMILES, hydrogens last, ±0.1 kcal/mol)

### C=CC[C@@H]1CC[C@H](SC)C1

| conformer | shape | relative energy (kcal/mol) |
| --- | --- | --- |
| 1 | C1-C2-C3-C4 -117°; C2-C3-C4-C5 -178°; C6-C7-S8-C9 179° | 0.00 |
| 2 | C1-C2-C3-C4 117°; C2-C3-C4-C5 -64°; C6-C7-S8-C9 176° | 0.05 |
| 3 | C1-C2-C3-C4 118°; C2-C3-C4-C5 -65°; C6-C7-S8-C9 67° | 0.12 |
| 4 | C1-C2-C3-C4 -117°; C2-C3-C4-C5 -177°; C6-C7-S8-C9 64° | 0.17 |
| 5 | C1-C2-C3-C4 -117°; C2-C3-C4-C5 -63°; C6-C7-S8-C9 177° | 0.22 |

### CN([C@@H]1CC[C@@H]([P@@](C)CC(F)(F)F)[C@@H](B(O)O)C1)[C@H]1C[C@H](O)O1

| conformer | shape | relative energy (kcal/mol) |
| --- | --- | --- |
| 1 | C1-N2-C3-C4 -148°; C5-C6-P7-C8 -73°; C6-P7-C9-C10 169°; P7-C9-C10-F11 178°; C6-C14-B15-O16 117°; N2 on C3 equatorial; P7 on C6 equatorial; B15 on C14 axial | 0.00 |
| 2 | C1-N2-C3-C4 52°; C5-C6-P7-C8 -169°; C6-P7-C9-C10 -50°; P7-C9-C10-F11 -176°; C6-C14-B15-O16 152°; N2 on C3 equatorial; P7 on C6 equatorial; B15 on C14 axial | 1.34 |
| 3 | C1-N2-C3-C4 42°; C5-C6-P7-C8 168°; C6-P7-C9-C10 74°; P7-C9-C10-F11 167°; C6-C14-B15-O16 -51°; N2 on C3 equatorial; P7 on C6 equatorial; B15 on C14 axial | 2.74 |
| 4 | C1-N2-C3-C4 -24°; C5-C6-P7-C8 -174°; C6-P7-C9-C10 171°; P7-C9-C10-F11 178°; C6-C14-B15-O16 66°; N2 on C3 equatorial; P7 on C6 equatorial; B15 on C14 axial | 5.00 |
| 5 | C1-N2-C3-C4 -75°; C5-C6-P7-C8 -80°; C6-P7-C9-C10 166°; P7-C9-C10-F11 176°; C6-C14-B15-O16 -8°; N2 on C3 equatorial; P7 on C6 equatorial; B15 on C14 axial | 5.57 |